Computed conformers (isolated molecules, atoms numbered as in the SMILES, hydrogens last, ±0.4 kJ/mol)

Nc1cc(C(=O)NC(=O)N(CO)CCO)ccn1

conformer: shape | relative energy (kJ/mol)
1: H19-N1-C2-C3 25°; C3-C4-C5-O6 -26°; C4-C5-N7-C8 156°; C5-N7-C8-O9 -123°; N7-C8-N10-C11 7°; hydrogen bond O12-H···O6 1.84 Å; hydrogen bond O15-H···O12 1.88 Å | 0.0
2: H19-N1-C2-C3 -165°; C3-C4-C5-O6 156°; C4-C5-N7-C8 -164°; C5-N7-C8-O9 126°; N7-C8-N10-C11 -10°; hydrogen bond O12-H···O6 1.96 Å; hydrogen bond O15-H···O9 1.92 Å | 8.6
3: H19-N1-C2-C3 -165°; C3-C4-C5-O6 153°; C4-C5-N7-C8 -164°; C5-N7-C8-O9 126°; N7-C8-N10-C11 -10°; hydrogen bond O12-H···O6 1.94 Å | 15.0
4: H19-N1-C2-C3 164°; C3-C4-C5-O6 -17°; C4-C5-N7-C8 -173°; C5-N7-C8-O9 18°; N7-C8-N10-C11 -176°; hydrogen bond N7-H···O15 1.98 Å | 16.1
5: H19-N1-C2-C3 -28°; C3-C4-C5-O6 -31°; C4-C5-N7-C8 -42°; C5-N7-C8-O9 -10°; N7-C8-N10-C11 170°; hydrogen bond N7-H···O15 2.02 Å | 18.4

Nc1cc(C(=O)O)c(C(=O)NC2CCOCC2)s1

1: H19-N1-C2-C3 22°; C3-C4-C5-O6 -180°; C4-C5-O7-H22 180°; C4-C8-C9-O10 -178°; C8-C9-N11-C12 179°; hydrogen bond N11-H···O6 1.79 Å | 0.0
2: H19-N1-C2-C3 -150°; C3-C4-C5-O6 -19°; C4-C5-O7-H22 0°; C4-C8-C9-O10 33°; C8-C9-N11-C12 40°; N11 on C12 equatorial; hydrogen bond O7-H···O10 1.65 Å | 2.2
3: H19-N1-C2-C3 23°; C3-C4-C5-O6 178°; C4-C5-O7-H22 180°; C4-C8-C9-O10 -177°; C8-C9-N11-C12 -179°; hydrogen bond N11-H···O6 1.78 Å | 4.5
4: H19-N1-C2-C3 15°; C3-C4-C5-O6 1°; C4-C5-O7-H22 1°; C4-C8-C9-O10 -3°; C8-C9-N11-C12 178°; hydrogen bond O7-H···O10 1.56 Å | 4.9
5: H19-N1-C2-C3 -145°; C3-C4-C5-O6 7°; C4-C5-O7-H22 -2°; C4-C8-C9-O10 -17°; C8-C9-N11-C12 -179°; hydrogen bond O7-H···O10 1.58 Å | 9.7